Relaxed molecules, calculated positions (Å). Atoms in the order of the SMILES, hydrogens last

atom x y z
N1 -0.346 -0.485 2.193
C2 0.267 0.754 1.702
C3 -0.227 1.915 2.519
C4 -1.125 2.799 2.079
C5 -1.763 2.722 0.724
C6 -1.535 1.362 0.077
C7 -0.068 0.969 0.213
C8 0.335 -0.222 -0.615
C9 -0.504 -1.331 -0.767
C10 -0.105 -2.430 -1.514
C11 1.145 -2.409 -2.113
N12 1.571 -3.564 -2.910
O13 2.672 -3.514 -3.439
O14 0.800 -4.508 -2.998
C15 2.004 -1.329 -1.988
C16 1.587 -0.241 -1.235
H17 -0.452 -0.449 3.197
H18 0.237 -1.284 1.979
H19 1.361 0.722 1.794
H20 0.182 2.016 3.518
H21 -1.411 3.622 2.722
H22 -1.354 3.513 0.089
H23 -2.831 2.928 0.813
H24 -2.148 0.614 0.582
H25 -1.828 1.382 -0.973
H26 0.544 1.816 -0.117
H27 -1.471 -1.337 -0.289
H28 -0.741 -3.291 -1.639
H29 2.966 -1.351 -2.475
H30 2.242 0.614 -1.131

Bonds of each atom but hydrogen, with their lengths:
N1: C2 1.467, H17 1.010, H18 1.012
C2: N1 1.467, C3 1.503, C7 1.541, H19 1.098
C3: C2 1.503, C4 1.335, H20 1.084
C4: C3 1.335, C5 1.500, H21 1.083
C5: C4 1.500, C6 1.523, H22 1.094, H23 1.091
C6: C5 1.523, C7 1.525, H24 1.091, H25 1.090
C7: C2 1.541, C6 1.525, C8 1.505, H26 1.096
C8: C7 1.505, C9 1.399, C16 1.397
C9: C8 1.399, C10 1.387, H27 1.079
C10: C9 1.387, C11 1.386, H28 1.078
C11: C10 1.386, N12 1.467, C15 1.386
N12: C11 1.467, O13 1.223, O14 1.222
O13: N12 1.223
O14: N12 1.222
C15: C11 1.386, C16 1.387, H29 1.078
C16: C8 1.397, C15 1.387, H30 1.082

Double bonds: C3=C4, N12=O13
Aromatic bonds: C8:C9, C8:C16, C9:C10, C10:C11, C11:C15, C15:C16

SMILES: N[C@@H]1C=CCC[C@@H]1c1ccc([N+](=O)[O-])cc1


atom x y z
C1 -4.284 0.520 -0.176
C2 -2.827 0.546 -0.237
C3 -1.619 0.563 -0.286
C4 -0.198 0.622 -0.351
C5 0.586 -0.458 -0.248
C6 2.077 -0.405 -0.313
O7 2.500 0.912 -0.591
C8 2.669 -0.877 0.997
F9 4.056 -0.856 0.886
H10 -4.665 -0.460 -0.456
H11 -4.630 0.743 0.832
H12 -4.711 1.258 -0.851
H13 0.260 1.590 -0.502
H14 0.146 -1.437 -0.107
H15 2.424 -1.086 -1.101
H16 3.459 0.921 -0.530
H17 2.389 -0.201 1.804
H18 2.366 -1.896 1.229

Bonds of each atom but hydrogen, with their lengths:
C1: C2 1.459, H10 1.088, H11 1.089, H12 1.087
C2: C1 1.459, C3 1.209
C3: C2 1.209, C4 1.424
C4: C3 1.424, C5 1.339, H13 1.081
C5: C4 1.339, C6 1.493, H14 1.083
C6: C5 1.493, O7 1.411, C8 1.513, H15 1.098
O7: C6 1.411, H16 0.961
C8: C6 1.513, F9 1.392, H17 1.089, H18 1.088
F9: C8 1.392

Double bond: C4=C5
Triple bond: C2#C3

SMILES: CC#C/C=C/[C@@H](O)CF